Computed conformers of CN[C@@H]1CC[C@H]2CCN[C@H]2C1 (isolated molecules, atoms numbered as in the SMILES, hydrogens last, ±0.1 kcal/mol)

conformer  shape                                                                         ΔE (kcal/mol)
1          C1-N2-C3-C4 -168°; N2 on C3 equatorial; C7 on C6 equatorial; N9 on C10 axial  0.00
2          C1-N2-C3-C4 -70°; N2 on C3 axial; C7 on C6 axial; N9 on C10 equatorial        0.42
3          C1-N2-C3-C4 -64°; N2 on C3 equatorial; C7 on C6 equatorial; N9 on C10 axial   0.64
4          C1-N2-C3-C4 -175°; N2 on C3 axial; C7 on C6 axial; N9 on C10 equatorial       1.85
5          C1-N2-C3-C4 62°; N2 on C3 equatorial; C7 on C6 equatorial; N9 on C10 axial    1.98